# Tautomeric equilibria, computed (isolated molecules, 298.15 K, ±0.02 eV)

tautomer A: tautomer B; ΔH (A to B) (eV); ΔG (A to B) (eV); B at equilibrium (%)
COC=C(O)C=CCN: COCC(=O)C=CCN; -0.222; -0.225; >99
COCC=CC(O)=CC(=N)O: COCC=CC(=O)CC(N)=O; -0.617; -0.646; >99
COCC=CC(=O)C=C(N)O: COCC=CC(=O)CC(N)=O; -0.219; -0.243; >99
COCC=CC(=O)CC(=N)O: COCC=CC(=O)CC(N)=O; -0.537; -0.552; >99
COCC=CC(O)=CC(N)=O: COCC=CC(=O)CC(N)=O; 0.078; 0.057; 10
COCC=CC(O)=CC=O: COCC=CC(=O)CC=O; 0.183; 0.132; <1
COCC=CC(=O)C=CO: COCC=CC(=O)CC=O; 0.179; 0.119; <1
COCC=CC(O)=CCN: COCC=CC(=O)CCN; -0.248; -0.273; >99